## Effects of one substituent (calculated, gas phase, 298.15 K, machine-learned potential, ±2 kJ/mol)

### Bond dissociation enthalpy

substituent	molecule	product	bond dissociation enthalpy (kJ/mol)
methoxy	COc1ccnc(N(C)C)c1	COc1c[c]nc(N(C)C)c1 + [H]	445
methylthio	CSc1ccnc(N(C)C)c1	CSc1c[c]nc(N(C)C)c1 + [H]	445
cyclopropyl	CN(C)c1cc(C2CC2)ccn1	CN(C)c1cc(C2CC2)c[c]n1 + [H]	446
mercapto	CN(C)c1cc(S)ccn1	CN(C)c1cc(S)c[c]n1 + [H]	446
H	2-dimethylaminopyridine, CN(C)c1ccccn1	CN(C)c1ccc[c]n1 + [H]	446
aminomethyl	CN(C)c1cc(CN)ccn1	CN(C)c1cc(CN)c[c]n1 + [H]	446
amino	CN(C)c1cc(N)ccn1	CN(C)c1cc(N)c[c]n1 + [H]	446
ethyl	CCc1ccnc(N(C)C)c1	CCc1c[c]nc(N(C)C)c1 + [H]	446
bromo	CN(C)c1cc(Br)ccn1	CN(C)c1cc(Br)c[c]n1 + [H]	446
methyl	Cc1ccnc(N(C)C)c1	Cc1c[c]nc(N(C)C)c1 + [H]	446
isopropyl	CC(C)c1ccnc(N(C)C)c1	CC(C)c1c[c]nc(N(C)C)c1 + [H]	446
phenyl	CN(C)c1cc(-c2ccccc2)ccn1	CN(C)c1cc(-c2ccccc2)c[c]n1 + [H]	446
tert-butyl	CN(C)c1cc(C(C)(C)C)ccn1	CN(C)c1cc(C(C)(C)C)c[c]n1 + [H]	447
acetyl	CC(=O)c1ccnc(N(C)C)c1	CC(=O)c1c[c]nc(N(C)C)c1 + [H]	447
formyl	CN(C)c1cc(C=O)ccn1	CN(C)c1cc(C=O)c[c]n1 + [H]	447
chloro	CN(C)c1cc(Cl)ccn1	CN(C)c1cc(Cl)c[c]n1 + [H]	447
ethynyl	C#Cc1ccnc(N(C)C)c1	C#Cc1c[c]nc(N(C)C)c1 + [H]	447
vinyl	C=Cc1ccnc(N(C)C)c1	C=Cc1c[c]nc(N(C)C)c1 + [H]	447
methylsulfonyl	CN(C)c1cc(S(C)(=O)=O)ccn1	CN(C)c1cc(S(C)(=O)=O)c[c]n1 + [H]	448
trifluoromethyl	CN(C)c1cc(C(F)(F)F)ccn1	CN(C)c1cc(C(F)(F)F)c[c]n1 + [H]	449

### Deprotonation enthalpy

substituent	molecule	product	deprotonation enthalpy (kJ/mol)
cyano	Cc1c[nH]c2cc(C#N)ccc12	Cc1c[n-]c2cc(C#N)ccc12	1413
methylsulfonyl	Cc1c[nH]c2cc(S(C)(=O)=O)ccc12	Cc1c[n-]c2cc(S(C)(=O)=O)ccc12	1413
trifluoromethyl	Cc1c[nH]c2cc(C(F)(F)F)ccc12	Cc1c[n-]c2cc(C(F)(F)F)ccc12	1429
acetyl	CC(=O)c1ccc2c(C)c[nH]c2c1	CC(=O)c1ccc2c(C)c[n-]c2c1	1430
carboxy	Cc1c[nH]c2cc(C(=O)O)ccc12	Cc1c[n-]c2cc(C(=O)O)ccc12	1431
carbamoyl	Cc1c[nH]c2cc(C(N)=O)ccc12	Cc1c[n-]c2cc(C(N)=O)ccc12	1435
methoxycarbonyl	COC(=O)c1ccc2c(C)c[nH]c2c1	COC(=O)c1ccc2c(C)c[n-]c2c1	1436
bromo	Cc1c[nH]c2cc(Br)ccc12	Cc1c[n-]c2cc(Br)ccc12	1440
acetamido	CC(=O)Nc1ccc2c(C)c[nH]c2c1	CC(=O)Nc1ccc2c(C)c[n-]c2c1	1441
hydroxymethyl	Cc1c[nH]c2cc(CO)ccc12	Cc1c[n-]c2cc(CO)ccc12	1449
phenyl	Cc1c[nH]c2cc(-c3ccccc3)ccc12	Cc1c[n-]c2cc(-c3ccccc3)ccc12	1451
fluoro	Cc1c[nH]c2cc(F)ccc12	Cc1c[n-]c2cc(F)ccc12	1453
aminomethyl	Cc1c[nH]c2cc(CN)ccc12	Cc1c[n-]c2cc(CN)ccc12	1458
benzyl	Cc1c[nH]c2cc(Cc3ccccc3)ccc12	Cc1c[n-]c2cc(Cc3ccccc3)ccc12	1458
hydroxy	Cc1c[nH]c2cc(O)ccc12	Cc1c[n-]c2cc(O)ccc12	1467
isopropyl	Cc1c[nH]c2cc(C(C)C)ccc12	Cc1c[n-]c2cc(C(C)C)ccc12	1468
cyclopropyl	Cc1c[nH]c2cc(C3CC3)ccc12	Cc1c[n-]c2cc(C3CC3)ccc12	1468
methoxy	COc1ccc2c(C)c[nH]c2c1	COc1ccc2c(C)c[n-]c2c1	1469
ethyl	CCc1ccc2c(C)c[nH]c2c1	CCc1ccc2c(C)c[n-]c2c1	1469
amino	Cc1c[nH]c2cc(N)ccc12	Cc1c[n-]c2cc(N)ccc12	1477

### Proton affinity

substituent	molecule	product	proton affinity (kJ/mol)
mercapto	Sc1nccc(-c2cccs2)n1	Sc1nc(-c2cccs2)cc[nH+]1	931
H	c1csc(-c2ccncn2)c1	c1csc(-c2cc[nH+]cn2)c1	932
ethynyl	C#Cc1nccc(-c2cccs2)n1	C#Cc1nc(-c2cccs2)cc[nH+]1	937
4-fluorophenyl	Fc1ccc(-c2nccc(-c3cccs3)n2)cc1	Fc1ccc(-c2nc(-c3cccs3)cc[nH+]2)cc1	944
methylsulfinyl	CS(=O)c1nccc(-c2cccs2)n1	CS(=O)c1nc(-c2cccs2)cc[nH+]1	952
acetyl	CC(=O)c1nccc(-c2cccs2)n1	CC(=O)c1nc(-c2cccs2)cc[nH+]1	954
dimethylamino	CN(C)c1nccc(-c2cccs2)n1	CN(C)c1nc(-c2cccs2)cc[nH+]1	973